Conformers of NC[C@H]1COCN[C@H]1F (computed, gas phase, atoms numbered as in the SMILES, hydrogens last, from a machine-learned potential, ±0.1 kcal/mol)

| conformer | shape | ΔE (kcal/mol) |
| --- | --- | --- |
| 1 | H10-N1-C2-C3 80°; N1-C2-C3-C4 -176°; C2 on C3 equatorial; F9 on C8 axial | 0.00 |
| 2 | H10-N1-C2-C3 -179°; N1-C2-C3-C4 -63°; C2 on C3 axial; F9 on C8 equatorial; hydrogen bond N7-H···N1 2.21 Å | 0.15 |
| 3 | H10-N1-C2-C3 -66°; N1-C2-C3-C4 -47°; C2 on C3 equatorial; F9 on C8 axial | 0.74 |
| 4 | H10-N1-C2-C3 66°; N1-C2-C3-C4 -179°; C2 on C3 equatorial; F9 on C8 axial | 0.77 |
| 5 | H10-N1-C2-C3 -74°; N1-C2-C3-C4 67°; C2 on C3 equatorial; F9 on C8 axial | 1.03 |